# Conformers of CO[C@@]1(N)CO[C@@](S(C)(=O)=O)(S(N)(=O)=O)[C@H]1C(=O)Oc1nnno1, computed (isolated molecules, atoms numbered as in the SMILES, hydrogens last, machine-learned potential, ±0.4 kJ/mol)

conformer: shape, relative energy (kJ/mol)
1: C1-O2-C3-N4 49°; O2-C3-N4-H28 -72°; O6-C7-S8-C9 49°; O6-C7-S12-N13 19°; C7-S12-N13-H35 -75°; hydrogen bond N13-H···O2 2.00 Å, 0.00
2: C1-O2-C3-N4 -161°; O2-C3-N4-H28 -62°; O6-C7-S8-C9 36°; O6-C7-S12-N13 -176°; C7-S12-N13-H35 -70°; hydrogen bond N13-H···O18 2.03 Å; hydrogen bond N13-H···O11 2.14 Å, 0.05
3: C1-O2-C3-N4 -73°; O2-C3-N4-H28 -42°; O6-C7-S8-C9 -170°; O6-C7-S12-N13 -54°; C7-S12-N13-H35 -53°; hydrogen bond N13-H···O11 1.99 Å, 6.99
4: C1-O2-C3-N4 -70°; O2-C3-N4-H28 178°; O6-C7-S8-C9 50°; O6-C7-S12-N13 136°; C7-S12-N13-H35 128°, 10.65
5: C1-O2-C3-N4 50°; O2-C3-N4-H28 45°; O6-C7-S8-C9 21°; O6-C7-S12-N13 -76°; C7-S12-N13-H35 136°, 11.20